Geometry, computed (gas phase, Å, at the energy minimum):

CN(C)c1ccc(CO)cn1, C8H12N2O

23
CN(C)c1ccc(CO)cn1 C8H12N2O
N 0.873 -0.007 0.872
N -1.268 -0.409 1.641
C 1.706 0.293 -0.128
C -0.913 -0.033 -0.735
H -1.443 -0.755 3.674
H -1.956 -0.180 -0.962
H -0.294 -1.843 2.865
C 1.332 0.451 -1.452
H 2.041 2.723 -2.314
O 2.108 2.112 -3.051
C -2.602 -0.896 1.363
H 0.144 -0.160 3.153
H -0.377 0.382 -2.759
C 2.327 0.812 -2.511
C -0.680 -0.819 2.902
H 3.339 0.726 -2.106
H 2.748 0.403 0.153
H -3.162 -0.178 0.767
H -3.126 -1.021 2.306
C -0.025 0.276 -1.741
H -2.598 -1.858 0.839
H 2.250 0.137 -3.362
C -0.425 -0.154 0.587

Rotational constants (GHz): 3.142, 0.571, 0.503

CN(C)c1ccc(Cc2ccccc2)nc1, C14H16N2

32
CN(C)c1ccc(Cc2ccccc2)nc1 C14H16N2
H -0.595 1.947 1.099
H 0.726 2.709 -0.826
C -0.580 1.364 0.188
H -2.627 0.486 1.765
H -0.554 -2.530 0.942
C 1.933 2.387 -3.027
C -2.094 -0.337 1.288
N -1.281 -0.579 -0.987
H -0.192 -0.752 5.538
C 0.166 1.790 -0.896
H 2.380 2.598 -3.995
H 2.716 2.021 -2.351
C -1.096 -0.522 3.605
C -1.304 0.176 0.113
C 0.178 1.022 -2.069
H -1.661 0.356 3.892
H 0.161 0.049 -4.622
N 0.861 1.429 -3.210
C -1.210 -1.015 2.308
H -0.578 -0.833 -2.887
H -2.832 -1.043 0.908
C -0.268 -1.147 4.535
H 1.096 -2.765 4.894
C 0.455 -2.276 4.174
C 1.102 0.426 -4.228
C -0.560 -0.171 -2.033
H 0.908 -3.654 2.590
C 0.348 -2.776 2.878
H 1.641 0.889 -5.050
H 1.549 3.325 -2.632
H 1.688 -0.423 -3.856
C -0.476 -2.149 1.953

Rotational constants (GHz): 1.280, 0.237, 0.235

CN(C)c1ccc(F)nc1, C7H9FN2

19
CN(C)c1ccc(F)nc1 C7H9FN2
N 0.696 1.016 0.158
N -1.196 -1.935 1.288
H 0.558 -0.717 -1.917
H -0.698 -0.155 2.161
H 1.637 1.062 -1.718
C -1.135 -2.666 0.211
H 0.884 2.844 1.111
H -0.527 -2.941 -1.830
C -0.617 -0.729 1.251
C -0.524 -2.285 -0.974
C 0.322 1.922 1.226
C 0.939 1.649 -1.124
F -1.720 -3.869 0.271
H 1.395 2.619 -0.951
H 0.580 1.497 2.194
C 0.058 -0.221 0.133
C 0.076 -1.041 -1.008
H -0.749 2.158 1.225
H 0.021 1.792 -1.707

Rotational constants (GHz): 3.581, 0.803, 0.664

CN(C)c1ccc(S(C)(=O)=O)nc1, C8H12N2O2S

25
CN(C)c1ccc(S(C)(=O)=O)nc1 C8H12N2O2S
H 4.080 1.078 -0.851
H 3.171 -0.350 1.812
S -3.206 -1.242 -0.100
H 0.784 0.150 2.331
C 3.091 0.671 -1.039
C 1.034 0.257 0.182
O -3.813 -1.117 1.195
N 2.325 0.729 0.190
H 0.838 0.171 -1.980
C 0.324 0.006 1.366
O -3.174 -2.516 -0.753
H 2.625 1.279 -1.813
C -1.551 -0.622 0.046
H 4.057 1.085 1.267
H -3.974 0.891 -0.732
N -0.905 -0.411 -1.098
H -1.575 -0.617 2.185
C -0.991 -0.427 1.297
C 0.349 0.015 -1.031
C 3.067 0.673 1.433
H -3.401 -0.085 -2.129
H -4.975 -0.455 -1.357
C -3.962 -0.090 -1.200
H 2.581 1.276 2.198
H 3.199 -0.351 -1.418

Rotational constants (GHz): 2.016, 0.352, 0.322

CN(C)c1ccc([N+](=O)[O-])cn1, C7H9N3O2

21
CN(C)c1ccc([N+](=O)[O-])cn1 C7H9N3O2
O 2.896 2.277 -2.569
H -2.156 -0.184 2.067
C -1.999 -1.101 1.500
O 1.201 3.616 -2.393
C 1.108 1.605 -1.301
H -1.743 1.140 0.410
H 2.684 0.162 -1.413
C -0.081 -0.266 0.271
C 0.018 -2.519 1.168
H -2.231 -1.939 2.150
N -0.621 -1.218 1.074
C -0.155 1.890 -0.789
C -0.764 0.948 0.004
H -0.173 -3.130 0.282
H -0.629 2.830 -1.021
H -0.374 -3.029 2.044
C 1.708 0.392 -1.010
N 1.784 2.567 -2.148
H 1.090 -2.396 1.268
H -2.695 -1.115 0.657
N 1.131 -0.530 -0.248

Rotational constants (GHz): 2.800, 0.496, 0.424

CN(C)c1ccc([N+](=O)[O-])nc1, C7H9N3O2

21
CN(C)c1ccc([N+](=O)[O-])nc1 C7H9N3O2
H 1.918 -0.307 -0.805
N 0.052 1.611 -0.447
H -0.935 3.399 -0.784
O 0.676 -4.321 1.372
H 0.955 1.382 -2.354
C -0.151 -2.203 1.020
C 1.054 -0.592 -0.227
N -1.164 -1.394 1.246
H 0.948 3.017 -1.672
H 2.055 1.813 -1.033
H 1.761 -2.595 0.135
C -1.161 2.405 -0.411
C 0.008 0.318 0.008
O -1.261 -3.843 2.222
H -1.947 0.464 0.947
H -1.523 2.508 0.610
C 0.979 -1.872 0.291
N -0.264 -3.561 1.587
H -1.960 1.973 -1.022
C 1.053 1.964 -1.432
C -1.093 -0.167 0.750

Rotational constants (GHz): 2.812, 0.492, 0.422